# Computed isomers (gas phase, 298.15 K)

## C15H27BO4S (±0.3 kcal/mol)

{"isomer": "CC(C)OB(O)[C@H]1CC[C@H]2[C@@H](CCCS[C@H]2O)C[C@H]1C=O", "relative_enthalpy_kcal_per_mol": 0.4}
{"isomer": "CC(C)OB(O)[C@H]1CC[C@H]2[C@@H](CCCS[C@H]2O)C[C@@H]1C=O", "relative_enthalpy_kcal_per_mol": 0.0}
{"isomer": "CC(C)OB(O)[C@H]1CC[C@H]2[C@H](CCCS[C@H]2O)C[C@H]1C=O", "relative_enthalpy_kcal_per_mol": 1.3}
{"isomer": "CC(C)OB(O)[C@H]1CC[C@H]2[C@H](CCCS[C@@H]2O)C[C@H]1C=O", "relative_enthalpy_kcal_per_mol": 2.3}

## C7H8O6 (±0.2 kcal/mol)

{"isomer": "COC(=O)[C@H]1C[C@H](C(=O)O)C(=O)O1", "relative_enthalpy_kcal_per_mol": 0.0}
{"isomer": "COC(=O)[C@H]1C[C@@H](C(=O)O)C(=O)O1", "relative_enthalpy_kcal_per_mol": 0.4}

## C9H18O3S (±0.2 kcal/mol)

{"isomer": "CC(C)(C)[C@H]1C[C@@H](S(C)(=O)=O)CO1", "relative_enthalpy_kcal_per_mol": 0.0}
{"isomer": "CC(C)(C)[C@H]1C[C@H](S(C)(=O)=O)CO1", "relative_enthalpy_kcal_per_mol": 0.8}

## C5H8N2O2 (±0.4 kcal/mol)

{"isomer": "OCCn1cnc(O)c1", "relative_enthalpy_kcal_per_mol": 0.6}
{"isomer": "Nc1coc(CCO)n1", "relative_enthalpy_kcal_per_mol": 0.0}
{"isomer": "COc1cnc(CN)o1", "relative_enthalpy_kcal_per_mol": 15.7}
{"isomer": "CN(C)c1cc(O)on1", "relative_enthalpy_kcal_per_mol": 33.2}
{"isomer": "CCc1nnc(CO)o1", "relative_enthalpy_kcal_per_mol": 10.3}
{"isomer": "NCc1cc(CO)no1", "relative_enthalpy_kcal_per_mol": 31.2}
{"isomer": "COc1cc(CN)no1", "relative_enthalpy_kcal_per_mol": 37.8}
{"isomer": "NCc1coc(CO)n1", "relative_enthalpy_kcal_per_mol": 7.1}

## C9H15NO4S2 (±0.3 kcal/mol)

{"isomer": "CS(=O)(=O)[C@H]1C[C@@H]2C[C@H]2[C@](N)(C=O)[C@]1(O)S", "relative_enthalpy_kcal_per_mol": 28.8}
{"isomer": "CS(=O)(=O)[C@H]1C[C@H]2C[C@H]2[C@](N)(C=O)[C@@]1(O)S", "relative_enthalpy_kcal_per_mol": 0.1}
{"isomer": "CS(=O)(=O)[C@H]1C[C@H]2C[C@@H]2[C@](N)(C=O)[C@@]1(O)S", "relative_enthalpy_kcal_per_mol": 28.2}
{"isomer": "CS(=O)(=O)[C@H]1C[C@H]2C[C@H]2[C@](N)(C=O)[C@]1(O)S", "relative_enthalpy_kcal_per_mol": 0.0}

## C12H15ClN2 (±0.7 kcal/mol)

{"isomer": "C=C[C@H](CN)N/C=C/c1ccc(Cl)cc1", "relative_enthalpy_kcal_per_mol": 27.5}
{"isomer": "CC(C)[C@](N)(C#N)Cc1ccc(Cl)cc1", "relative_enthalpy_kcal_per_mol": 0.0}